Distorted molecules: computed positions (Å) and forces (eV/Å, ±0.009); atoms in the order of the SMILES, hydrogens last

# N#C/C=C/C=C\C=C\C(F)(F)F

Energy above the relaxed shape: 0.153 eV

atom x y z Fx Fy Fz
N1 4.224 1.529 -2.575 0.002 -0.002 -0.001
C2 3.238 0.919 -2.578 0.028 0.043 0.049
C3 2.028 0.165 -2.599 0.770 1.803 3.165
C4 1.207 0.105 -1.534 0.038 0.045 0.074
C5 -0.019 -0.660 -1.555 0.018 0.008 -0.008
C6 -0.894 -0.774 -0.533 -0.006 0.008 -0.010
C7 -0.762 -0.148 0.766 -0.029 -0.030 -0.010
C8 -1.675 -0.311 1.729 0.011 0.005 0.015
C9 -1.557 0.322 3.073 0.005 0.007 -0.033
F10 -1.536 -0.603 4.041 0.010 -0.012 0.013
F11 -0.452 1.060 3.200 -0.008 -0.008 0.008
F12 -2.603 1.120 3.323 -0.011 0.014 0.003
H13 1.816 -0.319 -3.443 -0.829 -1.883 -3.277
H14 1.480 0.648 -0.639 -0.017 -0.009 0.001
H15 -0.240 -1.182 -2.478 -0.008 -0.004 0.005
H16 -1.777 -1.381 -0.685 0.006 0.001 0.005
H17 0.100 0.471 0.970 0.024 0.018 0.006
H18 -2.560 -0.918 1.591 -0.003 -0.001 -0.003

# CC(=O)C=C=CC(F)F

Energy above the relaxed shape: 0.263 eV

atom x y z Fx Fy Fz
C1 0.007 0.853 -2.013 0.618 -1.463 1.661
C2 0.887 1.611 -1.029 -1.561 -2.044 0.211
O3 1.314 2.690 -1.261 1.068 2.262 -0.647
C4 1.126 1.022 0.310 -1.413 -2.618 -0.497
C5 0.635 -0.170 0.680 0.776 2.138 -0.463
C6 0.109 -1.299 1.043 0.731 -0.682 -0.590
C7 -1.233 -1.374 1.675 1.272 -1.648 -1.259
F8 -2.034 -2.110 0.852 -0.345 0.230 0.129
F9 -1.114 -2.062 2.810 -0.309 -0.257 0.982
H10 -0.060 1.409 -2.896 -0.183 0.710 -1.287
H11 0.439 -0.157 -2.197 -0.313 0.706 0.021
H12 -0.975 0.691 -1.552 0.169 0.085 -0.212
H13 1.716 1.599 0.940 0.995 0.828 1.161
H14 0.655 -2.230 0.803 -0.537 0.439 0.390
H15 -1.632 -0.421 1.835 -0.970 1.314 0.399

# Fc1ccc(/C=C\Cl)cc1

Energy above the relaxed shape: 0.280 eV

atom x y z Fx Fy Fz
F1 -0.405 3.278 -1.669 -0.020 -0.447 0.465
C2 -0.236 2.055 -1.101 -0.146 0.314 -1.022
C3 -0.505 1.879 0.243 -0.012 2.145 -0.308
C4 -0.303 0.679 0.818 -0.446 -1.934 0.073
C5 0.040 -0.432 0.005 1.340 -0.728 1.067
C6 0.327 -1.788 0.509 -1.332 0.885 1.875
C7 0.143 -2.359 1.716 0.585 -0.261 -0.089
Cl8 -0.344 -1.570 3.167 -0.138 0.074 0.065
C9 0.381 -0.253 -1.319 -1.361 2.702 -0.452
C10 0.164 1.027 -1.913 0.625 -1.288 0.226
H11 -0.814 2.765 0.783 -0.005 -0.193 0.197
H12 -0.516 0.523 1.861 0.077 0.082 0.031
H13 0.630 -2.468 -0.213 0.639 -1.114 -1.297
H14 0.409 -3.402 1.925 -0.192 0.553 -0.370
H15 0.692 -1.044 -1.936 0.373 -0.934 -0.513
H16 0.349 1.176 -2.967 0.013 0.144 0.051